Bond dissociation enthalpies (calculated, isolated molecules, 298.15 K, machine-learned potential, ±1.9 kJ/mol)

C=CCNC=C

{"bond": "C-C", "radicals_formed": "vinyl radical ([CH]=C) + [CH2]NC=C", "bond_dissociation_enthalpy_kj_per_mol": 383}
{"bond": "C-N", "radicals_formed": "allyl radical ([CH2]C=C) + C=C[NH]", "bond_dissociation_enthalpy_kj_per_mol": 240}
{"bond": "C-N", "radicals_formed": "C=CC[NH] + vinyl radical ([CH]=C)", "bond_dissociation_enthalpy_kj_per_mol": 419}
{"bond": "C-H", "radicals_formed": "[CH]=CCNC=C + hydrogen atom ([H])", "bond_dissociation_enthalpy_kj_per_mol": 466}
{"bond": "C-H", "radicals_formed": "C=[C]CNC=C + hydrogen atom ([H])", "bond_dissociation_enthalpy_kj_per_mol": 455}
{"bond": "C-H", "radicals_formed": "C=C[CH]NC=C + hydrogen atom ([H])", "bond_dissociation_enthalpy_kj_per_mol": 325}
{"bond": "N-H", "radicals_formed": "C=CC[N]C=C + hydrogen atom ([H])", "bond_dissociation_enthalpy_kj_per_mol": 361}
{"bond": "C-H", "radicals_formed": "C=[C]NCC=C + hydrogen atom ([H])", "bond_dissociation_enthalpy_kj_per_mol": 451}
{"bond": "C-H", "radicals_formed": "[CH]=CNCC=C + hydrogen atom ([H])", "bond_dissociation_enthalpy_kj_per_mol": 471}

CCCC(N)(N)C#N

{"bond": "C-C", "radicals_formed": "methyl radical ([CH3]) + [CH2]CC(N)(N)C#N", "bond_dissociation_enthalpy_kj_per_mol": 372}
{"bond": "C-C", "radicals_formed": "ethyl radical ([CH2]C) + [CH2]C(N)(N)C#N", "bond_dissociation_enthalpy_kj_per_mol": 377}
{"bond": "C-C", "radicals_formed": "[CH2]CC + N#C[C](N)N", "bond_dissociation_enthalpy_kj_per_mol": 304}
{"bond": "C-N", "radicals_formed": "CCC[C](N)C#N + amino radical ([NH2])", "bond_dissociation_enthalpy_kj_per_mol": 304}
{"bond": "C-C", "radicals_formed": "CCC[C](N)N + [C]#N", "bond_dissociation_enthalpy_kj_per_mol": 462}
{"bond": "C-H", "radicals_formed": "[CH2]CCC(N)(N)C#N + hydrogen atom ([H])", "bond_dissociation_enthalpy_kj_per_mol": 425}
{"bond": "C-H", "radicals_formed": "C[CH]CC(N)(N)C#N + hydrogen atom ([H])", "bond_dissociation_enthalpy_kj_per_mol": 411}
{"bond": "C-H", "radicals_formed": "CC[CH]C(N)(N)C#N + hydrogen atom ([H])", "bond_dissociation_enthalpy_kj_per_mol": 421}
{"bond": "N-H", "radicals_formed": "CCCC([NH])(N)C#N + hydrogen atom ([H])", "bond_dissociation_enthalpy_kj_per_mol": 430}

ONc1ccsn1

{"bond": "N-O", "radicals_formed": "hydroxyl radical ([OH]) + [NH]c1ccsn1", "bond_dissociation_enthalpy_kj_per_mol": 214}
{"bond": "C-N", "radicals_formed": "[NH]O + [c]1ccsn1", "bond_dissociation_enthalpy_kj_per_mol": 356}
{"bond": "O-H", "radicals_formed": "[O]Nc1ccsn1 + hydrogen atom ([H])", "bond_dissociation_enthalpy_kj_per_mol": 305}
{"bond": "N-H", "radicals_formed": "O[N]c1ccsn1 + hydrogen atom ([H])", "bond_dissociation_enthalpy_kj_per_mol": 319}
{"bond": "C-H", "radicals_formed": "ONc1[c]csn1 + hydrogen atom ([H])", "bond_dissociation_enthalpy_kj_per_mol": 491}
{"bond": "C-H", "radicals_formed": "ONc1c[c]sn1 + hydrogen atom ([H])", "bond_dissociation_enthalpy_kj_per_mol": 489}

CCOc1cnoc1C

{"bond": "C-C", "radicals_formed": "methyl radical ([CH3]) + [CH2]Oc1cnoc1C", "bond_dissociation_enthalpy_kj_per_mol": 372}
{"bond": "C-O", "radicals_formed": "ethyl radical ([CH2]C) + Cc1oncc1[O]", "bond_dissociation_enthalpy_kj_per_mol": 254}
{"bond": "C-O", "radicals_formed": "CC[O] + Cc1[c]cno1", "bond_dissociation_enthalpy_kj_per_mol": 434}
{"bond": "C-C", "radicals_formed": "CCOc1[c]onc1 + methyl radical ([CH3])", "bond_dissociation_enthalpy_kj_per_mol": 470}
{"bond": "C-H", "radicals_formed": "[CH2]COc1cnoc1C + hydrogen atom ([H])", "bond_dissociation_enthalpy_kj_per_mol": 431}
{"bond": "C-H", "radicals_formed": "C[CH]Oc1cnoc1C + hydrogen atom ([H])", "bond_dissociation_enthalpy_kj_per_mol": 402}
{"bond": "C-H", "radicals_formed": "CCOc1[c]noc1C + hydrogen atom ([H])", "bond_dissociation_enthalpy_kj_per_mol": 487}
{"bond": "C-H", "radicals_formed": "[CH2]c1oncc1OCC + hydrogen atom ([H])", "bond_dissociation_enthalpy_kj_per_mol": 363}

FC(F)(F)C1OC1S

{"bond": "C-F", "radicals_formed": "fluorine atom ([F]) + F[C](F)C1OC1S", "bond_dissociation_enthalpy_kj_per_mol": 524}
{"bond": "C-C", "radicals_formed": "F[C](F)F + SC1[CH]O1", "bond_dissociation_enthalpy_kj_per_mol": 423}
{"bond": "C-S", "radicals_formed": "FC(F)(F)C1[CH]O1 + sulfanyl radical ([SH])", "bond_dissociation_enthalpy_kj_per_mol": 335}
{"bond": "C-H", "radicals_formed": "FC(F)(F)[C]1OC1S + hydrogen atom ([H])", "bond_dissociation_enthalpy_kj_per_mol": 441}
{"bond": "C-H", "radicals_formed": "FC(F)(F)C1O[C]1S + hydrogen atom ([H])", "bond_dissociation_enthalpy_kj_per_mol": 422}
{"bond": "S-H", "radicals_formed": "FC(F)(F)C1OC1[S] + hydrogen atom ([H])", "bond_dissociation_enthalpy_kj_per_mol": 365}

Fc1cc(F)on1

{"bond": "C-F", "radicals_formed": "fluorine atom ([F]) + Fc1c[c]no1", "bond_dissociation_enthalpy_kj_per_mol": 532}
{"bond": "C-F", "radicals_formed": "Fc1c[c]on1 + fluorine atom ([F])", "bond_dissociation_enthalpy_kj_per_mol": 542}
{"bond": "C-H", "radicals_formed": "Fc1[c]c(F)on1 + hydrogen atom ([H])", "bond_dissociation_enthalpy_kj_per_mol": 521}

C=CC1CCC=C1Cl

{"bond": "C-C", "radicals_formed": "vinyl radical ([CH]=C) + ClC1=CCC[CH]1", "bond_dissociation_enthalpy_kj_per_mol": 360}
{"bond": "C-Cl", "radicals_formed": "C=CC1[C]=CCC1 + chlorine atom ([Cl])", "bond_dissociation_enthalpy_kj_per_mol": 417}
{"bond": "C-H", "radicals_formed": "[CH]=CC1CCC=C1Cl + hydrogen atom ([H])", "bond_dissociation_enthalpy_kj_per_mol": 466}
{"bond": "C-H", "radicals_formed": "C=[C]C1CCC=C1Cl + hydrogen atom ([H])", "bond_dissociation_enthalpy_kj_per_mol": 453}
{"bond": "C-H", "radicals_formed": "C=C[C]1CCC=C1Cl + hydrogen atom ([H])", "bond_dissociation_enthalpy_kj_per_mol": 309}
{"bond": "C-H", "radicals_formed": "C=CC1[CH]CC=C1Cl + hydrogen atom ([H])", "bond_dissociation_enthalpy_kj_per_mol": 408}
{"bond": "C-H", "radicals_formed": "C=CC1C[CH]C=C1Cl + hydrogen atom ([H])", "bond_dissociation_enthalpy_kj_per_mol": 353}
{"bond": "C-H", "radicals_formed": "C=CC1CC[C]=C1Cl + hydrogen atom ([H])", "bond_dissociation_enthalpy_kj_per_mol": 483}

C=C=CSC

{"bond": "C-S", "radicals_formed": "[CH]=C=C + C[S]", "bond_dissociation_enthalpy_kj_per_mol": 268}
{"bond": "C-S", "radicals_formed": "C=C=C[S] + methyl radical ([CH3])", "bond_dissociation_enthalpy_kj_per_mol": 285}
{"bond": "C-H", "radicals_formed": "[CH]=C=CSC + hydrogen atom ([H])", "bond_dissociation_enthalpy_kj_per_mol": 358}
{"bond": "C-H", "radicals_formed": "C=C=[C]SC + hydrogen atom ([H])", "bond_dissociation_enthalpy_kj_per_mol": 367}
{"bond": "C-H", "radicals_formed": "[CH2]SC=C=C + hydrogen atom ([H])", "bond_dissociation_enthalpy_kj_per_mol": 394}